**Bond dissociation enthalpy by substituent (calculated, isolated molecules, 298.15 K, from a machine-learned potential, ±0.5 kcal/mol)**

substituent: molecule; product; bond dissociation enthalpy (kcal/mol)
fluoro: FCCCCCCc1ccccc1; FC[CH]CCCCc1ccccc1 + [H]; 99.8
bromo: BrCCCCCCc1ccccc1; BrC[CH]CCCCc1ccccc1 + [H]; 95.5
hydroxymethyl: OCCCCCCCc1ccccc1; OCC[CH]CCCCc1ccccc1 + [H]; 98.2
methoxy: COCCCCCCc1ccccc1; COC[CH]CCCCc1ccccc1 + [H]; 98.6
formyl: O=CCCCCCCc1ccccc1; O=CC[CH]CCCCc1ccccc1 + [H]; 98.0
methoxycarbonyl: COC(=O)CCCCCCc1ccccc1; COC(=O)C[CH]CCCCc1ccccc1 + [H]; 98.3
carboxy: O=C(O)CCCCCCc1ccccc1; O=C(O)C[CH]CCCCc1ccccc1 + [H]; 99.6
amino: NCCCCCCc1ccccc1; NC[CH]CCCCc1ccccc1 + [H]; 99.0
hydroxy: OCCCCCCc1ccccc1; OC[CH]CCCCc1ccccc1 + [H]; 98.3
methylthio: CSCCCCCCc1ccccc1; CSC[CH]CCCCc1ccccc1 + [H]; 97.1
ethynyl: C#CCCCCCCc1ccccc1; C#CC[CH]CCCCc1ccccc1 + [H]; 99.9
chloro: ClCCCCCCc1ccccc1; ClC[CH]CCCCc1ccccc1 + [H]; 97.2
acetyl: CC(=O)CCCCCCc1ccccc1; CC(=O)C[CH]CCCCc1ccccc1 + [H]; 98.5
acetamido: CC(=O)NCCCCCCc1ccccc1; CC(=O)NC[CH]CCCCc1ccccc1 + [H]; 98.0
mercapto: SCCCCCCc1ccccc1; SC[CH]CCCCc1ccccc1 + [H]; 97.9
isopropyl: CC(C)CCCCCCc1ccccc1; CC(C)C[CH]CCCCc1ccccc1 + [H]; 97.4
dimethylamino: CN(C)CCCCCCc1ccccc1; CN(C)C[CH]CCCCc1ccccc1 + [H]; 98.5
phenyl: c1ccc(CCCCCCc2ccccc2)cc1; [CH](CCCCc1ccccc1)Cc1ccccc1 + [H]; 98.7
cyclopropyl: c1ccc(CCCCCCC2CC2)cc1; [CH](CCCCc1ccccc1)CC1CC1 + [H]; 98.6
carbamoyl: NC(=O)CCCCCCc1ccccc1; NC(=O)C[CH]CCCCc1ccccc1 + [H]; 99.8

isopropyl: CC(C)CC(N)CC(=O)O; CC(C)C[CH]N + [CH2]C(=O)O; 80.5
aminomethyl: NCCC(N)CC(=O)O; N[CH]CCN + [CH2]C(=O)O; 80.5
carbamoyl: NC(=O)CC(N)CC(=O)O; N[CH]CC(N)=O + [CH2]C(=O)O; 81.1
mercapto: NC(CS)CC(=O)O; N[CH]CS + [CH2]C(=O)O; 79.3
amino: NCC(N)CC(=O)O; N[CH]CN + [CH2]C(=O)O; 80.9
methoxycarbonyl: COC(=O)CC(N)CC(=O)O; COC(=O)C[CH]N + [CH2]C(=O)O; 80.1
methoxy: COCC(N)CC(=O)O; COC[CH]N + [CH2]C(=O)O; 81.2
methylsulfonyl: CS(=O)(=O)CC(N)CC(=O)O; CS(=O)(=O)C[CH]N + [CH2]C(=O)O; 77.2
cyano: N#CCC(N)CC(=O)O; N#CC[CH]N + [CH2]C(=O)O; 80.4
methyl: CCC(N)CC(=O)O; CC[CH]N + [CH2]C(=O)O; 81.1
formyl: NC(CC=O)CC(=O)O; N[CH]CC=O + [CH2]C(=O)O; 80.3
tert-butyl: CC(C)(C)CC(N)CC(=O)O; CC(C)(C)C[CH]N + [CH2]C(=O)O; 78.8
ethyl: CCCC(N)CC(=O)O; CCC[CH]N + [CH2]C(=O)O; 80.8
methylthio: CSCC(N)CC(=O)O; CSC[CH]N + [CH2]C(=O)O; 79.0
dimethylamino: CN(C)CC(N)CC(=O)O; CN(C)C[CH]N + [CH2]C(=O)O; 80.4
cyclopropyl: NC(CC(=O)O)CC1CC1; N[CH]CC1CC1 + [CH2]C(=O)O; 81.0
acetoxy: CC(=O)OCC(N)CC(=O)O; CC(=O)OC[CH]N + [CH2]C(=O)O; 77.8
nitro: NC(CC(=O)O)C[N+](=O)[O-]; N[CH]C[N+](=O)[O-] + [CH2]C(=O)O; 77.0
hydroxy: NC(CO)CC(=O)O; N[CH]CO + [CH2]C(=O)O; 81.8
ethynyl: C#CCC(N)CC(=O)O; C#CC[CH]N + [CH2]C(=O)O; 81.0

fluoro: Fc1cccc(S)c1; Fc1cc[c]c(S)c1 + [H]; 113.8
H: Sc1ccccc1; Sc1[c]cccc1 + [H]; 112.8
dimethylamino: CN(C)c1cccc(S)c1; CN(C)c1cc[c]c(S)c1 + [H]; 114.0
tert-butyl: CC(C)(C)c1cccc(S)c1; CC(C)(C)c1cc[c]c(S)c1 + [H]; 113.1
aminomethyl: NCc1cccc(S)c1; NCc1cc[c]c(S)c1 + [H]; 113.0
ethyl: CCc1cccc(S)c1; CCc1cc[c]c(S)c1 + [H]; 113.1
mercapto: Sc1cccc(S)c1; Sc1[c]ccc(S)c1 + [H]; 113.6
phenyl: Sc1cccc(-c2ccccc2)c1; Sc1[c]ccc(-c2ccccc2)c1 + [H]; 113.2
isopropyl: CC(C)c1cccc(S)c1; CC(C)c1cc[c]c(S)c1 + [H]; 113.1
methyl: Cc1cccc(S)c1; Cc1cc[c]c(S)c1 + [H]; 113.1
hydroxymethyl: OCc1cccc(S)c1; OCc1cc[c]c(S)c1 + [H]; 113.6
benzyl: Sc1cccc(Cc2ccccc2)c1; Sc1[c]ccc(Cc2ccccc2)c1 + [H]; 113.1
ethynyl: C#Cc1cccc(S)c1; C#Cc1cc[c]c(S)c1 + [H]; 113.2
methoxycarbonyl: COC(=O)c1cccc(S)c1; COC(=O)c1cc[c]c(S)c1 + [H]; 113.5
acetyl: CC(=O)c1cccc(S)c1; CC(=O)c1cc[c]c(S)c1 + [H]; 113.3
trifluoromethyl: FC(F)(F)c1cccc(S)c1; FC(F)(F)c1cc[c]c(S)c1 + [H]; 113.3
hydroxy: Oc1cccc(S)c1; Oc1cc[c]c(S)c1 + [H]; 114.0
methoxy: COc1cccc(S)c1; COc1cc[c]c(S)c1 + [H]; 113.9
bromo: Sc1cccc(Br)c1; Sc1[c]ccc(Br)c1 + [H]; 113.6
cyano: N#Cc1cccc(S)c1; N#Cc1cc[c]c(S)c1 + [H]; 113.3